Electron affinities of radicals, computed (isolated molecules, 298.15 K, machine-learned potential, ±1.8 kJ/mol)

radical: anion, electron affinity (kJ/mol)
- COCOC[O]: COCOC[O-], 236
- COCOC[S]: COCOC[S-], 220